Geometry, calculated (gas phase, Å, at the energy minimum):

24
C8H13FO2
C 1.40 -1.05 -1.06
H 0.11 -2.67 -1.82
C -0.66 0.90 1.64
H -0.03 0.47 3.62
H 1.28 0.99 -1.76
H -0.34 -3.75 0.30
F 1.40 1.56 2.71
H 2.22 -1.26 -1.75
H 0.70 -2.51 1.18
C 0.61 0.14 -1.60
C 0.29 -2.88 0.25
O 0.11 0.96 0.56
C 0.55 -2.28 -0.91
C -1.30 1.76 -1.25
H -2.08 2.06 -0.55
H 0.18 -0.11 -2.57
H -1.19 -0.25 -0.48
C 0.07 1.29 2.91
C -0.52 0.58 -0.69
H -1.76 1.48 -2.19
H 1.84 -0.79 -0.10
O -1.82 0.58 1.67
H -0.63 2.60 -1.42
H -0.42 2.18 3.32
SMILES: C=CCC[C@H](C)OC(=O)CF